# Calculated electron affinities of radicals (isolated molecules, 298.15 K, ±2 kJ/mol)

radical,anion,electron affinity (kJ/mol)
CCC(=O)C=C[CH]C(=O)O,CCC(=O)C=C[CH-]C(=O)O,255
CCC(=O)C=CCC([O])=O,CCC(=O)C=CCC(=O)[O-],374